## Conformers, calculated (isolated molecules, atoms numbered as in the SMILES, hydrogens last, from a machine-learned potential, ±0.1 kcal/mol)

### Cc1ccc([C@@H]2C(=O)OC[C@H]2C(F)(F)F)cc1

conformer: shape | energy above the lowest (kcal/mol)
1: C4-C5-C6-C7 44°; C10-C11-C12-F13 -177° | 0.00
2: C4-C5-C6-C7 106°; C10-C11-C12-F13 -56° | 1.11

### Cc1ccc([C@@H]2C(=O)OC[C@H]2C(N)=O)cc1

1: C4-C5-C6-C7 47°; C10-C11-C12-N13 -166°; C11-C12-N13-H26 -15° | 0.00
2: C4-C5-C6-C7 51°; C10-C11-C12-N13 -177°; C11-C12-N13-H26 -12° | 0.01
3: C4-C5-C6-C7 -166°; C10-C11-C12-N13 33°; C11-C12-N13-H26 3° | 2.31
4: C4-C5-C6-C7 46°; C10-C11-C12-N13 -171°; C11-C12-N13-H26 7° | 3.31